Electron affinities of radicals, computed (gas phase, 298.15 K, from a machine-learned potential, ±0.5 kcal/mol)

radical,anion,electron affinity (kcal/mol)
[NH]C(CO)CC1CC1,[NH-]C(CO)CC1CC1,32.7
NC(C[O])CC1CC1,NC(C[O-])CC1CC1,48.3
CN(C=O)C[CH]C#N,CN(C=O)C[CH-]C#N,48.5
[O]CCCCc1ccncc1,[O-]CCCCc1ccncc1,53.0
[CH2]C(=O)CC(Cl)c1ccncc1,[CH2-]C(=O)CC(Cl)c1ccncc1,57.4
O=C(O)[CH]CN=CO,O=C(O)[CH-]CN=CO,57.5
N#CCC(=O)[CH]c1ccccc1,N#CCC(=O)[CH-]c1ccccc1,59.7
OC([N]c1ccc(Cl)nc1S)C1CCCC1,OC([N-]c1ccc(Cl)nc1S)C1CCCC1,61.1
OC(Nc1ccc(Cl)nc1[S])C1CCCC1,OC(Nc1ccc(Cl)nc1[S-])C1CCCC1,68.0
[O]C(Nc1ccc(Cl)nc1S)C1CCCC1,[O-]C(Nc1ccc(Cl)nc1S)C1CCCC1,69.4
N#C[CH]C(=O)Cc1ccccc1,N#C[CH-]C(=O)Cc1ccccc1,69.8
[O]C(=O)CCN=CO,O=C([O-])CCN=CO,95.2